Isomers, computed (isolated molecules, 298.15 K):

C8H11N3O2 (±0.01 eV)

isomer	ΔH relative to the lowest isomer listed (eV)
CCc1cnc(OC)nc1/C=N/O	0.000
CCc1cnc(OC)nc1/C=N\O	0.010

C16H19N3O3 (±0.014 eV)

isomer	ΔH relative to the lowest isomer listed (eV)
NC(=O)c1cccc(/N=N/[C@@]2(C=O)CCC[C@@H]3COC[C@@H]32)c1	0.031
NC(=O)c1cccc(/N=N/[C@@]2(C=O)CCC[C@H]3COC[C@H]32)c1	0.000
NC(=O)c1cccc(/N=N/[C@@]2(C=O)CCC[C@@H]3COC[C@H]32)c1	0.072

C8H17NO2S (±0.01 eV)

isomer	ΔH relative to the lowest isomer listed (eV)
CO[C@@]1(C)CC[C@H](NO)CCS1	0.000
CO[C@@]1(C)CC[C@@H](NO)CCS1	0.112

C8H8N4O4 (±0.03 eV)

isomer	ΔH relative to the lowest isomer listed (eV)
CC(=O)Nc1cc([N+](=O)[O-])cc(C(N)=O)n1	2.304
CC(=O)Nc1ncc(C(=O)OC=O)nc1N	0.000

C9H11NS (±0.009 eV)

isomer	ΔH relative to the lowest isomer listed (eV)
S[N@@]1C[C@H]1Cc1ccccc1	0.104
S[N@@]1C[C@@H]1Cc1ccccc1	0.000

C7H15NO4 (±0.01 eV)

isomer	ΔH relative to the lowest isomer listed (eV)
CCO[C@@H]1OCC[C@H]1N(O)CO	0.000
CCO[C@@H]1OCC[C@@H]1N(O)CO	0.004

C7H8O4 (±0.009 eV)

isomer	ΔH relative to the lowest isomer listed (eV)
CC(=O)[C@@H](C=O)/C=C\C(=O)O	0.000
CC(=O)[C@@H](C=O)/C=C/C(=O)O	0.056

C14H18N4O5S (±0.04 eV)

isomer	ΔH relative to the lowest isomer listed (eV)
CC(=O)N[C@@H](C)Oc1onnc1CS[C@H]1CCCc2ocnc2O1	0.000
CCOCCO[C@@](C(=O)c1cc[nH]n1)(c1cccnc1)S(N)(=O)=O	0.075